Bond lengths and angles of ClBCc1ccccc1 (computed, isolated molecules, atoms numbered as in the SMILES, hydrogens last)

bond,length (Å)
Cl1-B2,1.749
B2-C3,1.560
C3-C4,1.516
C4:C5,1.395
C5:C6,1.390
C6:C7,1.390
C7:C8,1.391
C8:C9,1.390
C9:C4,1.396
B2-H10,1.187
C3-H11,1.090
C3-H12,1.088
C5-H13,1.082
C6-H14,1.081
C7-H15,1.081
C8-H16,1.081
C9-H17,1.082

angle,value (degrees)
Cl1-B2-C3,120.5
B2-C3-C4,103.2
C3-C4-C5,120.9
C3-C4-C9,120.3
C5-C4-C9,118.7
C4-C5-C6,120.7
C5-C6-C7,120.2
C6-C7-C8,119.6
C7-C8-C9,120.2
C8-C9-C4,120.7